Computed positions (nm), relaxed molecules. Atoms in the order of the SMILES, hydrogens last

# C[S@@](=O)c1cccnc1C(C)(C)C

atom x y z
C1 0.2002 -0.1072 0.2008
S2 0.1531 -0.1652 0.0367
O3 0.1481 -0.3128 0.0483
C4 -0.0185 -0.1081 0.0458
C5 -0.1033 -0.1955 0.1127
C6 -0.2372 -0.1628 0.1260
C7 -0.2799 -0.0436 0.0696
N8 -0.1999 0.0389 0.0020
C9 -0.0701 0.0093 -0.0124
C10 0.0109 0.1062 -0.0986
C11 0.1355 0.1569 -0.0251
C12 0.0521 0.0349 -0.2282
C13 -0.0738 0.2278 -0.1359
H14 0.1875 0.0005 0.2086
H15 0.1372 -0.1593 0.2726
H16 0.3044 -0.1350 0.2147
H17 -0.0626 -0.2882 0.1509
H18 -0.3063 -0.2278 0.1776
H19 -0.3833 -0.0127 0.0774
H20 0.2102 0.0790 -0.0110
H21 0.1090 0.1991 0.0719
H22 0.1822 0.2357 -0.0843
H23 0.1156 -0.0514 -0.2092
H24 0.1074 0.1041 -0.2917
H25 -0.0361 0.0015 -0.2828
H26 -0.1630 0.1990 -0.1908
H27 -0.1057 0.2825 -0.0473
H28 -0.0136 0.2940 -0.1982

Bonds of each atom but hydrogen, with their lengths:
C1: S2 0.1803, H14 0.1087, H15 0.1088, H16 0.1087
S2: C1 0.1803, O3 0.1481, C4 0.1811
O3: S2 0.1481
C4: S2 0.1811, C5 0.1389, C9 0.1408
C5: C4 0.1389, C6 0.1385, H17 0.1082
C6: C5 0.1385, C7 0.1386, H18 0.1080
C7: C6 0.1386, N8 0.1333, H19 0.1082
N8: C7 0.1333, C9 0.1339
C9: C4 0.1408, N8 0.1339, C10 0.1529
C10: C9 0.1529, C11 0.1533, C12 0.1535, C13 0.1528
C11: C10 0.1533, H20 0.1088, H21 0.1091, H22 0.1091
C12: C10 0.1535, H23 0.1088, H24 0.1090, H25 0.1090
C13: C10 0.1528, H26 0.1086, H27 0.1089, H28 0.1090

# OB(O)C#CCc1ccco1

atom x y z
O1 -0.2016 -0.4060 -0.0453
B2 -0.1002 -0.3259 -0.0045
O3 0.0135 -0.3833 0.0446
C4 -0.1150 -0.1736 -0.0140
C5 -0.1204 -0.0527 -0.0187
C6 -0.1278 0.0934 -0.0243
C7 0.0046 0.1591 -0.0055
C8 0.0826 0.2346 -0.0868
C9 0.1991 0.2682 -0.0104
C10 0.1822 0.2105 0.1108
O11 0.0639 0.1434 0.1159
H12 -0.1796 -0.4988 -0.0338
H13 0.0788 -0.3182 0.0708
H14 -0.1679 0.1242 -0.1208
H15 -0.1976 0.1281 0.0522
H16 0.0602 0.2622 -0.1882
H17 0.2834 0.3271 -0.0418
H18 0.2415 0.2077 0.2002

Bonds of each atom but hydrogen, with their lengths:
O1: B2 0.1355, H12 0.0961
B2: O1 0.1355, O3 0.1365, C4 0.1533
O3: B2 0.1365, H13 0.0959
C4: B2 0.1533, C5 0.1211
C5: C4 0.1211, C6 0.1464
C6: C5 0.1464, C7 0.1490, H14 0.1089, H15 0.1092
C7: C6 0.1490, C8 0.1356, O11 0.1360
C8: C7 0.1356, C9 0.1433, H16 0.1074
C9: C8 0.1433, C10 0.1353, H17 0.1075
C10: C9 0.1353, O11 0.1361, H18 0.1073
O11: C7 0.1360, C10 0.1361

# N[C@@H](C=O)Cc1ccncc1

atom x y z
N1 0.1917 -0.0699 -0.0668
C2 0.1329 0.0610 -0.0844
C3 0.1961 0.1303 -0.2025
O4 0.2961 0.0913 -0.2576
C5 -0.0188 0.0515 -0.1054
C6 -0.0868 -0.0048 0.0159
C7 -0.1237 0.0770 0.1225
C8 -0.1822 0.0200 0.2348
N9 -0.2059 -0.1107 0.2480
C10 -0.1703 -0.1885 0.1455
C11 -0.1112 -0.1411 0.0290
H12 0.2878 -0.0688 -0.0981
H13 0.1886 -0.0995 0.0297
H14 0.1502 0.1293 0.0004
H15 0.1452 0.2224 -0.2358
H16 -0.0371 -0.0125 -0.1918
H17 -0.0584 0.1510 -0.1269
H18 -0.1079 0.1840 0.1182
H19 -0.2117 0.0823 0.3183
H20 -0.1901 -0.2944 0.1572
H21 -0.0841 -0.2095 -0.0503

Bonds of each atom but hydrogen, with their lengths:
N1: C2 0.1446, H12 0.1011, H13 0.1010
C2: N1 0.1446, C3 0.1508, C5 0.1534, H14 0.1103
C3: C2 0.1508, O4 0.1207, H15 0.1104
O4: C3 0.1207
C5: C2 0.1534, C6 0.1500, H16 0.1091, H17 0.1092
C6: C5 0.1500, C7 0.1393, C11 0.1391
C7: C6 0.1393, C8 0.1389, H18 0.1082
C8: C7 0.1389, N9 0.1335, H19 0.1083
N9: C8 0.1335, C10 0.1335
C10: N9 0.1335, C11 0.1390, H20 0.1084
C11: C6 0.1391, C10 0.1390, H21 0.1082

C2 [C@@H]: H14, C3, C5 clockwise seen from N1